Conformers (calculated, gas phase, atoms numbered as in the SMILES, hydrogens last, ±0.4 kJ/mol)

C=CCOC(=O)c1cccc(C2CC2)c1

conformer: shape | energy above the lowest (kJ/mol)
1: C1-C2-C3-O4 117°; C2-C3-O4-C5 80°; C3-O4-C5-O6 0°; O4-C5-C7-C8 3°; C10-C11-C12-C13 146° | 0.00
2: C1-C2-C3-O4 117°; C2-C3-O4-C5 80°; C3-O4-C5-O6 -1°; O4-C5-C7-C8 1°; C10-C11-C12-C13 -35° | 0.80
3: C1-C2-C3-O4 123°; C2-C3-O4-C5 178°; C3-O4-C5-O6 0°; O4-C5-C7-C8 -1°; C10-C11-C12-C13 36° | 1.22
4: C1-C2-C3-O4 -1°; C2-C3-O4-C5 177°; C3-O4-C5-O6 0°; O4-C5-C7-C8 -3°; C10-C11-C12-C13 37° | 1.54
5: C1-C2-C3-O4 0°; C2-C3-O4-C5 180°; C3-O4-C5-O6 0°; O4-C5-C7-C8 180°; C10-C11-C12-C13 -127° | 5.39

C=C[C@H](B(O)O)[Si@](C)(CB(O)O)c1nsnc1C(=C)Br

1: C1-C2-C3-B4 -112°; C2-C3-B4-O5 -178°; C3-B4-O5-H25 -177°; C3-B4-O6-H26 -2°; C2-C3-Si7-C8 -52°; hydrogen bond O12-H···O5 1.91 Å | 0.00
2: C1-C2-C3-B4 -136°; C2-C3-B4-O5 -40°; C3-B4-O5-H25 -179°; C3-B4-O6-H26 -3°; C2-C3-Si7-C8 164°; hydrogen bond O12-H···N14 1.99 Å | 14.32
3: C1-C2-C3-B4 -137°; C2-C3-B4-O5 156°; C3-B4-O5-H25 178°; C3-B4-O6-H26 -179°; C2-C3-Si7-C8 -171°; hydrogen bond O11-H···N14 2.10 Å | 22.92
4: C1-C2-C3-B4 -115°; C2-C3-B4-O5 28°; C3-B4-O5-H25 0°; C3-B4-O6-H26 -178°; C2-C3-Si7-C8 75° | 32.10

COC(=O)C/N=C(/CC(N)=O)OC

1: C1-O2-C3-O4 0°; O2-C3-C5-N6 -177°; C3-C5-N6-C7 -77°; N6-C7-C8-C9 -102°; C7-C8-C9-N10 26°; hydrogen bond N10-H···O4 2.05 Å | 0.00
2: C1-O2-C3-O4 -2°; O2-C3-C5-N6 -19°; C3-C5-N6-C7 -69°; N6-C7-C8-C9 -98°; C7-C8-C9-N10 31° | 12.04
3: C1-O2-C3-O4 -1°; O2-C3-C5-N6 -10°; C3-C5-N6-C7 -75°; N6-C7-C8-C9 -100°; C7-C8-C9-N10 32° | 12.18